Calculated geometry (isolated molecules, Å, at the energy minimum)

34
C11H18F2OS2
C -0.777 -2.123 -1.487
C -0.831 0.002 -0.202
H 0.908 -0.807 -1.171
H -2.794 0.529 -1.029
F 3.542 -0.987 3.195
C -0.009 3.365 -1.501
C 0.080 -1.213 -0.591
H -1.249 -2.900 -0.880
H -2.754 -0.966 -0.102
S 0.753 -2.230 0.739
O -0.233 1.100 -0.889
C 1.876 0.292 1.248
S 0.458 0.924 2.170
H -2.708 -1.730 -2.446
H 1.614 -1.429 3.443
H -1.268 -0.700 1.757
C -1.852 -1.194 -2.039
C -2.196 -0.355 -0.817
F 2.707 -2.964 2.791
C 2.429 -1.636 2.753
H -1.868 2.354 -1.125
H 2.728 0.818 1.680
H -1.439 -0.558 -2.824
H -0.444 4.361 -1.422
H 1.002 3.395 -1.099
C 2.135 -1.206 1.333
C -0.978 0.241 1.295
H 3.024 -1.437 0.741
H 0.042 3.089 -2.552
H -0.885 2.645 0.323
C -0.848 2.371 -0.733
H -1.776 0.963 1.475
H -0.175 -2.618 -2.246
H 1.783 0.606 0.212

Structure: CCO[C@@]12CCC[C@@H]1S[C@H](C(F)F)CSC2

34
C11H18F2OS2
C 1.881 -2.051 -0.572
H -4.091 1.875 -1.104
C -2.679 0.996 0.309
C -0.043 -1.004 1.334
H 2.809 -0.125 1.178
H 2.677 2.565 0.408
H -0.624 -1.711 0.741
C 0.767 -0.124 0.381
H 0.816 2.906 -1.040
C -4.054 1.124 -0.317
S -1.196 -0.156 2.437
H 1.201 1.425 -1.917
H 1.312 -2.773 0.021
F -4.457 -0.062 -0.842
C -2.675 -0.073 1.398
S -1.504 0.719 -1.050
H 2.785 -1.923 -2.516
H -2.454 1.970 0.748
H 1.707 1.023 1.923
F -4.963 1.461 0.639
C 1.994 0.567 0.973
H 1.273 -2.833 -2.473
H 2.806 -1.829 -0.030
H 0.620 -1.576 1.984
C 1.082 1.857 -0.925
H 2.756 -3.554 -1.830
H -0.283 1.685 0.718
H -3.485 0.135 2.098
C 2.194 -2.627 -1.932
H -2.849 -1.055 0.961
C 0.012 1.094 -0.149
C 2.359 1.643 -0.074
O 1.126 -0.871 -0.780
H 3.181 1.304 -0.702

Structure: CCO[C@@]12CCC[C@H]1S[C@@H](C(F)F)CSC2

16
C5H9FO
H -0.475 -0.754 1.270
H 0.553 0.478 -1.362
C 0.722 0.150 -0.343
H -2.566 0.573 0.678
H 2.767 -0.456 -0.598
H -1.751 1.144 -0.779
C -1.835 0.302 -0.081
F 1.529 -2.017 -0.811
O -2.356 -0.844 -0.731
H -1.650 -1.224 -1.260
H 1.990 -1.047 0.889
H 1.099 1.149 1.610
H 0.164 2.157 0.418
C -0.494 0.039 0.534
C 1.835 -0.821 -0.167
C 0.468 1.171 0.734

Structure: OC[C@@H]1C[C@H]1CF

13
C5H2F5N
C -0.525 -0.122 -1.763
F 0.641 -0.961 2.359
C -1.513 0.407 -0.889
C -0.994 0.437 0.365
F 1.393 1.006 1.980
H -0.627 -0.274 -2.821
N 0.291 -0.059 0.310
H 1.530 -0.809 -1.265
C 1.158 -0.176 1.421
F -2.733 0.805 -1.231
F -1.506 0.838 1.510
C 0.574 -0.400 -1.003
F 2.311 -0.692 1.026

Structure: Fc1ccn(C(F)(F)F)c1F

36
C16H19N
H 0.036 -3.929 0.679
H 1.748 -0.826 -0.134
C -0.065 1.336 -0.725
C 1.155 0.665 2.787
H 0.415 0.314 3.511
C -1.177 2.187 -0.722
H 1.414 0.403 -1.975
H 0.575 1.395 -4.068
N -1.909 3.486 -5.316
C 1.816 -0.492 2.018
H 2.851 -0.227 1.805
H 1.410 -3.206 -0.158
H -0.172 -1.737 -1.513
C 0.003 -1.768 0.657
H -1.710 -2.463 1.768
H 1.882 1.259 3.341
H -2.517 3.396 -1.884
H 1.830 -1.419 2.587
C -1.021 2.460 -3.107
C 0.554 1.056 -1.948
H 0.132 2.460 1.822
C -1.513 3.028 -4.328
H -1.467 -0.718 1.868
H -0.434 -1.816 2.794
C 1.048 -0.617 0.681
C 0.088 1.612 -3.129
C 0.747 -3.103 0.703
C -0.954 -1.680 1.845
H -1.682 2.392 0.212
H 1.347 -3.209 1.606
C 0.500 1.451 1.691
C -1.654 2.747 -1.896
H -1.455 -2.619 -0.682
C -0.817 -1.736 -0.633
C 0.456 0.776 0.533
H -1.458 -0.858 -0.687

Structure: CC(C)(C)[C@@H]1CCC=C1c1ccc(C#N)cc1

25
C8H14O2S
S -2.253 1.355 1.372
H -0.461 2.219 2.757
H -1.103 0.677 3.376
H -2.623 -0.855 -0.401
H 3.487 -0.931 -0.693
C 1.154 0.237 -0.718
H -0.502 -2.015 -0.922
C -1.759 -0.276 -0.724
H 0.703 1.530 0.917
H -2.030 2.173 3.570
H 2.953 -2.267 0.356
C 0.181 1.115 0.055
H -1.278 -1.535 -2.446
H 2.294 -2.103 -1.286
H -0.750 -0.478 1.160
C 2.639 -1.557 -0.404
C 0.426 -0.384 -1.908
H -2.130 0.532 -1.361
O 0.798 -0.213 -3.047
C -1.053 0.326 0.487
O 1.607 -0.774 0.165
C -0.808 -1.166 -1.537
C -1.359 1.627 2.912
H 1.999 0.817 -1.101
H -0.133 1.947 -0.580

Structure: CO[C@@H]1C[C@@H](SC)CCC1=O